Electron affinities of radicals, calculated (isolated molecules, 298.15 K, ±0.6 kcal/mol)

| radical | anion | electron affinity (kcal/mol) |
| --- | --- | --- |
| CN(C)c1cc([N]C(=O)n2cccn2)cc2ccccc12 | CN(C)c1cc([N-]C(=O)n2cccn2)cc2ccccc12 | 70.2 |
| CN(C)c1cc2c(c(S(N)(=O)=O)n1)=N[N]C=2 | CN(C)c1cc2c[n-]nc2c(S(N)(=O)=O)n1 | 77.3 |
| CN(C)c1cc2c[nH]nc2c(S([NH])(=O)=O)n1 | CN(C)c1cc2c[nH]nc2c(S([NH-])(=O)=O)n1 | 75.5 |
| CN(C)C1=C[N]C=C1 | CN(C)c1cc[n-]c1 | 38.4 |
| CN(C)c1ccc(C(=O)[N]c2ccc(S)c(C#N)c2)cc1 | CN(C)c1ccc(C(=O)[N-]c2ccc(S)c(C#N)c2)cc1 | 73.4 |
| CN(C)c1ccc(C(=O)Nc2ccc([S])c(C#N)c2)cc1 | CN(C)c1ccc(C(=O)Nc2ccc([S-])c(C#N)c2)cc1 | 64.0 |
| CN(C)c1ccc2ncnc([NH])c2c1 | CN(C)c1ccc2ncnc([NH-])c2c1 | 61.3 |